Calculated proton affinities of COc1nc(CN)co1 (gas phase, 298.15 K, from a machine-learned potential, ±0.02 eV)

{"ion_formed": "COc1[nH+]c(CN)co1", "atom": "N", "proton_affinity_ev": 9.722}
{"ion_formed": "COc1nc(C[NH3+])co1", "atom": "N", "proton_affinity_ev": 9.626}
{"ion_formed": "C[OH+]c1nc(CN)co1", "atom": "O", "proton_affinity_ev": 7.377}